**Electron affinities of radicals, computed (isolated molecules, 298.15 K, from a machine-learned potential, ±0.5 kcal/mol)**

radical,anion,electron affinity (kcal/mol)
CCN1CCN([NH])CC1,CCN1CCN([NH-])CC1,4.8
C#CN1CCN([NH])CC1,C#CN1CCN([NH-])CC1,10.5
CN(C)N1CC[N]CC1,CN(C)N1CC[N-]CC1,21.0
C#CN1CCN([S])CC1,C#CN1CCN([S-])CC1,37.1
[C]#CN1CCN(N)CC1,[C-]#CN1CCN(N)CC1,47.9
[C]#CN1CCN(S)CC1,[C-]#CN1CCN(S)CC1,50.7
[C]#CN1CCN(F)CC1,[C-]#CN1CCN(F)CC1,53.2